Tautomers, calculated (gas phase, 298.15 K, ±1.7 kJ/mol)

tautomer A	tautomer B	ΔH (A to B) (kJ/mol)	ΔG (A to B) (kJ/mol)
COC(=O)C(N)F	COC(O)C(=N)F	74	75
COC(=O)C(N)F	COC(O)=C(N)F	132	129
CN=C(C[N+](=O)[O-])OC	CN=C(C=[N+]([O-])O)OC	27	32
CN=C(C[N+](=O)[O-])OC	CNC(=C=[N+]([O-])O)OC	158	158
CN=C(C[N+](=O)[O-])OC	CNC(=C[N+](=O)[O-])OC	-8	-4
CSc1cccnc1C	C=C1NC=CC=C1SC	88	91